Calculated heats of reaction (gas phase, 298.15 K, ±0.03 eV)

reaction,heat of reaction (eV)
CCNc1cccc(C=O)c1 + chlorine (ClCl) = O=Cc1cccc(NCCCl)c1 + hydrogen chloride (Cl),-1.245
CCNc1cccc(C=O)c1 + water (O) = CCNc1cccc(C(O)O)c1,-0.110
CCNc1cccc(C=O)c1 + chlorine (ClCl) = CCNc1cc(Cl)cc(C=O)c1 + hydrogen chloride (Cl),-1.265
CCNc1cccc(C=O)c1 + hydroxylamine (NO) = CCNc1cccc(C=NO)c1 + water (O),-0.522
CCNc1cccc(C=O)c1 + nitric acid (O[N+](=O)[O-]) = CCNc1cc(C=O)cc([N+](=O)[O-])c1 + water (O),-1.305
CCNc1cccc(C=O)c1 + methylamine (CN) = CCNc1cccc(C=NC)c1 + water (O),-0.206
CCNc1cccc(C=O)c1 + hydrogen ([H][H]) = CCNc1cccc(CO)c1,-0.568
CCNc1cccc(C=O)c1 + chlorine (ClCl) = CC(Cl)Nc1cccc(C=O)c1 + hydrogen chloride (Cl),-1.480
CCNc1cccc(CC)c1 + chlorine (ClCl) = CCc1cccc(NCCCl)c1 + hydrogen chloride (Cl),-1.248
CCNc1cccc(CC)c1 + nitric acid (O[N+](=O)[O-]) = CCNc1cccc(CC)c1[N+](=O)[O-] + water (O),-1.282
CCNc1cccc(CC)c1 + chlorine (ClCl) = CCNc1cc(CC)ccc1Cl + hydrogen chloride (Cl),-1.346
CCNc1cccc(CC)c1 + chlorine (ClCl) = CCNc1cccc(CCCl)c1 + hydrogen chloride (Cl),-1.270
CCNc1cccc(CC)c1 + nitric acid (O[N+](=O)[O-]) = CCNc1ccc([N+](=O)[O-])c(CC)c1 + water (O),-1.339
CCNc1cccc(CC)c1 + chlorine (ClCl) = CCNc1cccc(CC)c1Cl + hydrogen chloride (Cl),-1.360
CCNc1cccc(CC)c1 + methane (C) = ethane (CC) + CCc1cccc(NC)c1,0.194
CCNc1cccc(CC)c1 + methane (C) = ethane (CC) + CCNc1cccc(C)c1,0.113
CCNc1cccc(Cl)c1 + nitric acid (O[N+](=O)[O-]) = CCNc1cccc(Cl)c1[N+](=O)[O-] + water (O),-1.083
CCNc1cccc(Cl)c1 + chlorine (ClCl) = CC(Cl)Nc1cccc(Cl)c1 + hydrogen chloride (Cl),-1.485
CCNc1cccc(Cl)c1 + nitric acid (O[N+](=O)[O-]) = CCNc1cc(Cl)ccc1[N+](=O)[O-] + water (O),-1.411
CCNc1cccc(Cl)c1 + chlorine (ClCl) = CCNc1cccc(Cl)c1Cl + hydrogen chloride (Cl),-1.236
CCNc1cccc(Cl)c1 + chlorine (ClCl) = CCNc1cc(Cl)ccc1Cl + hydrogen chloride (Cl),-1.318
CCNc1cccc(Cl)c1 + chlorine (ClCl) = ClCCNc1cccc(Cl)c1 + hydrogen chloride (Cl),-1.239
CCNc1cccc(Cl)c1 + methane (C) = ethane (CC) + CNc1cccc(Cl)c1,0.195